**Isomers, calculated (gas phase, 298.15 K, ±1.2 kJ/mol)**

**C10H19BF3NO3S2**

isomer                                          ΔH relative to the lowest isomer listed (kJ/mol)
CS[C@@]1(C(C)(C)OC(F)(F)F)CSC[C@](N)(B(O)O)C1   0.0
CS[C@@]1(C(C)(C)OC(F)(F)F)CSC[C@@](N)(B(O)O)C1  12.1

**C10H10N2O3**

isomer                      ΔH relative to the lowest isomer listed (kJ/mol)
COC(=O)CC(=O)/N=C/c1ccncc1  0.0
COC(=O)CC(=O)/N=C\c1ccncc1  14.4